A distorted molecule: calculated positions (nm) and forces (kJ/mol/nm, ±9); atoms in the order of the SMILES, hydrogens last

COC[SiH2]CO

Energy above the relaxed shape: 81.0 kJ/mol

16
positions, forces
C -0.2271 -0.0203 -0.0894 654 3321 4519
O -0.0892 -0.0139 -0.0585 -86 1074 -2510
C -0.0532 -0.0749 0.0601 1713 1561 89
Si 0.1380 -0.0535 0.0721 -571 -2393 283
C 0.1865 0.1163 0.0237 -561 -515 -1570
O 0.1541 0.1394 -0.1161 -1249 -676 553
H -0.2602 -0.1150 -0.0932 -1111 -3436 73
H -0.2801 0.0378 -0.0006 492 -1175 -1701
H -0.2503 0.0268 -0.1773 -63 1309 -2092
H -0.0979 -0.0195 0.1402 -538 -76 902
H -0.0831 -0.1737 0.0527 -569 -2158 629
H 0.1975 -0.1631 -0.0218 -268 1016 734
H 0.1722 -0.0859 0.2162 38 187 -563
H 0.2911 0.1189 0.0348 1356 456 27
H 0.1415 0.1908 0.0830 -406 944 917
H 0.0608 0.1050 -0.1221 1172 560 -287